Calculated tautomers (gas phase, 298.15 K, ±1.5 kJ/mol)

| tautomer A | tautomer B | ΔH (A to B) (kJ/mol) | ΔG (A to B) (kJ/mol) |
| --- | --- | --- | --- |
| CS(=O)(=O)C=CO | CS(=O)(=O)CC=O | -5.7 | -10.2 |
| CS(=O)C(O)=CO | CS(=O)C(=O)CO | -20.4 | -20.8 |
| CS(=O)C(O)C=O | CS(=O)C(=O)CO | -4.5 | -4.6 |
| CS(=O)C=C(O)Br | CS(=O)CC(=O)Br | -40.4 | -43.7 |
| CS(=O)CC(O)=CCO | CS(=O)CC(=O)CCO | -36.6 | -33.8 |
| CS(=O)C=C(O)CCO | CS(=O)CC(=O)CCO | -25.9 | -21.8 |
| CS(=O)C=C(O)CO | CS(=O)CC(=O)CO | -31.7 | -30.5 |
| CS(=O)CC(O)=CO | CS(=O)CC(=O)CO | -22.3 | -22.9 |
| CS(=O)CC(O)C=O | CS(=O)CC(=O)CO | -18.9 | -17.5 |
| CS(=O)C=C(O)Cl | CS(=O)CC(=O)Cl | -38.0 | -41.6 |
| CS(=O)C=C(O)Oc1ccccc1 | CS(=O)CC(=O)Oc1ccccc1 | -61.3 | -63.4 |
| CS(=O)C=C(N)O | CS(=O)CC(N)=O | -67.2 | -68.5 |
| CS(=O)CC(=N)O | CS(=O)CC(N)=O | -50.3 | -52.1 |
| CSC(O)=CB(O)O | CSC(=O)CB(O)O | -82.9 | -83.1 |
| CSC(=O)C=C(O)O | CSC(=O)CC(=O)O | -25.4 | -29.0 |
| CSC(O)=CC(=O)O | CSC(=O)CC(=O)O | -18.2 | -21.6 |
| CSC(O)=CC(C)(C)C | CSC(=O)CC(C)(C)C | -88.0 | -87.2 |
| CSC(O)=CC1CCC1 | CSC(=O)CC1CCC1 | -81.0 | -80.2 |